**Calculated bond lengths and angles of COc1ccc(F)c(OC2(CSc3cccnn3)CCCC2)c1C (isolated molecules, atoms numbered as in the SMILES, hydrogens last)**

bond,length (Å)
C1-O2,1.413
O2-C3,1.364
C3:C4,1.388
C4:C5,1.395
C5:C6,1.374
C6-F7,1.344
C6:C8,1.398
C8-O9,1.366
O9-C10,1.444
C10-C11,1.522
C11-S12,1.807
S12-C13,1.755
C13:C14,1.408
C14:C15,1.368
C15:C16,1.401
C16:N17,1.323
N17:N18,1.341
C10-C19,1.529
C19-C20,1.538
C20-C21,1.550
C21-C22,1.530
C8:C23,1.394
C23-C24,1.499
C23:C3,1.405
C22-C10,1.530
N18:C13,1.327
C1-H25,1.092
C1-H26,1.091
C1-H27,1.085
C4-H28,1.078
C5-H29,1.080
C11-H30,1.089
C11-H31,1.087
C14-H32,1.081
C15-H33,1.080
C16-H34,1.081
C19-H35,1.091
C19-H36,1.089
C20-H37,1.088
C20-H38,1.087
C21-H39,1.088
C21-H40,1.090
C22-H41,1.091
C22-H42,1.089
C24-H43,1.086
C24-H44,1.091
C24-H45,1.089

angle,value (degrees)
C1-O2-C3,116.9
O2-C3-C4,123.9
O2-C3-C23,114.7
C4-C3-C23,121.4
C3-C4-C5,119.5
C4-C5-C6,119.3
C5-C6-F7,119.3
C5-C6-C8,121.8
F7-C6-C8,118.9
C6-C8-O9,119.4
C6-C8-C23,119.4
O9-C8-C23,120.9
C8-O9-C10,118.8
O9-C10-C11,102.7